**Electron affinities of radicals (calculated, isolated molecules, 298.15 K, ±0.02 eV)**

radical: anion, electron affinity (eV)
[C]#CCN=Cc1ccco1: [C-]#CCN=Cc1ccco1, 3.141